Bond lengths and angles of N#Cc1ccc(N[C@H](C(=O)O)[C@H]2CO2)cc1 (computed, isolated molecules, atoms numbered as in the SMILES, hydrogens last):

bond: length (Å)
N1#C2: 1.159
C2-C3: 1.431
C3:C4: 1.393
C4:C5: 1.387
C5:C6: 1.401
C6-N7: 1.377
N7-C8: 1.433
C8-C9: 1.518
C9=O10: 1.201
C9-O11: 1.340
C8-C12: 1.520
C12-C13: 1.459
C13-O14: 1.432
C6:C15: 1.404
C15:C16: 1.379
C16:C3: 1.400
O14-C12: 1.422

angle: value (degrees)
N1-C2-C3: 180.0
C2-C3-C4: 120.4
C2-C3-C16: 120.3
C4-C3-C16: 119.3
C3-C4-C5: 120.6
C4-C5-C6: 120.4
C5-C6-N7: 122.0
C5-C6-C15: 118.7
N7-C6-C15: 119.2
C6-N7-C8: 121.8
N7-C8-C9: 107.9
N7-C8-C12: 114.1
C9-C8-C12: 108.7
C8-C9-O10: 124.7